## Electron affinities of radicals, computed (isolated molecules, 298.15 K, from a machine-learned potential, ±2 kJ/mol)

radical: anion; electron affinity (kJ/mol)
CCC[C](C#N)C1CCC1: CCC[C-](C#N)C1CCC1; 128